# Computed deprotonation enthalpies (isolated molecules, 298.15 K, ±0.6 kcal/mol)

## Cc1ccc(C(C)CN)cc1

ion formed: atom; deprotonation enthalpy (kcal/mol)
- Cc1ccc(C(C)C[NH-])cc1: N; 392.0

## Cc1ccc(C(CN)CC2CCC2)cc1

- Cc1ccc(C(C[NH-])CC2CCC2)cc1: N; 391.0